## Computed conformers of O=C(O)CC(C(=O)O)C(=O)O (gas phase, atoms numbered as in the SMILES, hydrogens last, from a machine-learned potential, ±0.1 kcal/mol)

{"conformer": "1", "shape": "O1-C2-O3-H12 1°; O1-C2-C4-C5 -1°; C2-C4-C5-C6 -66°; C4-C5-C6-O7 -36°; C5-C6-O8-H16 179°", "delta_e_kcal_per_mol": 0.00}
{"conformer": "2", "shape": "O1-C2-O3-H12 1°; O1-C2-C4-C5 -12°; C2-C4-C5-C6 169°; C4-C5-C6-O7 -93°; C5-C6-O8-H16 -178°", "delta_e_kcal_per_mol": 0.37}
{"conformer": "3", "shape": "O1-C2-O3-H12 -2°; O1-C2-C4-C5 177°; C2-C4-C5-C6 -67°; C4-C5-C6-O7 -29°; C5-C6-O8-H16 -9°; hydrogen bond O8-H···O10 1.74 Å", "delta_e_kcal_per_mol": 1.09}
{"conformer": "4", "shape": "O1-C2-O3-H12 2°; O1-C2-C4-C5 11°; C2-C4-C5-C6 159°; C4-C5-C6-O7 13°; C5-C6-O8-H16 -176°; hydrogen bond O11-H···O1 1.82 Å", "delta_e_kcal_per_mol": 1.35}
{"conformer": "5", "shape": "O1-C2-O3-H12 0°; O1-C2-C4-C5 -11°; C2-C4-C5-C6 167°; C4-C5-C6-O7 -9°; C5-C6-O8-H16 -5°", "delta_e_kcal_per_mol": 1.69}